Geometry, calculated (gas phase, Å, at the energy minimum):

18
C6H7F2NOS
H -1.391 2.008 -0.981
F -3.490 -0.470 -1.404
H 1.142 0.165 2.132
H 2.928 0.175 0.356
S -1.484 0.417 0.791
H -1.645 -0.247 -2.117
C 0.185 0.203 0.234
C -2.133 1.290 -0.641
F -2.935 1.099 -2.818
H 0.592 -1.400 1.578
C -2.481 0.357 -1.774
C 1.072 -0.477 1.253
C 3.309 -1.416 1.654
O 0.571 0.566 -0.851
H -3.035 1.808 -0.322
H 2.377 -1.385 -0.213
N 3.962 -1.940 2.451
C 2.455 -0.753 0.670
SMILES: N#CCCC(=O)SCC(F)F